Conformers (computed, isolated molecules, atoms numbered as in the SMILES, hydrogens last, ±0.1 kcal/mol):

**N#CC#Cc1c(F)n[nH]c1/C(=N/O)C(N)=O**

conformer: shape | energy above the lowest (kcal/mol)
1: N9-C10-C11-N12 165°; C11-N12-O13-H18 180°; C10-C11-C14-N15 -158°; C11-C14-N15-H19 -179°; hydrogen bond N9-H···O16 1.97 Å; hydrogen bond N15-H···O13 1.95 Å | 0.00
2: N9-C10-C11-N12 -19°; C11-N12-O13-H18 -179°; C10-C11-C14-N15 135°; C11-C14-N15-H19 175°; hydrogen bond N15-H···O13 2.22 Å | 4.34

**N#CC#Cc1c(F)n[nH]c1/C(=N\O)C(N)=O**

1: N9-C10-C11-N12 -152°; C11-N12-O13-H18 179°; C10-C11-C14-N15 163°; C11-C14-N15-H19 173°; hydrogen bond N9-H···O16 1.98 Å | 0.00
2: N9-C10-C11-N12 22°; C11-N12-O13-H18 179°; C10-C11-C14-N15 -152°; C11-C14-N15-H19 -170° | 3.04